Conformers (computed, gas phase, atoms numbered as in the SMILES, hydrogens last, ±0.1 kcal/mol)

CC(F)(F)[C@@]1(C(N)=O)NCCCO1

conformer: shape, relative energy (kcal/mol)
1: C1-C2-C5-C6 67°; C2-C5-C6-N7 91°; C5-C6-N7-H17 -170°; C2 on C5 equatorial; C6 on C5 axial, 0.00
2: C1-C2-C5-C6 178°; C2-C5-C6-N7 -85°; C5-C6-N7-H17 14°; C2 on C5 equatorial; C6 on C5 axial, 0.67
3: C1-C2-C5-C6 -52°; C2-C5-C6-N7 -63°; C5-C6-N7-H17 -12°; C2 on C5 axial; C6 on C5 equatorial, 2.40
4: C1-C2-C5-C6 -67°; C2-C5-C6-N7 -91°; C5-C6-N7-H17 12°; C2 on C5 equatorial; C6 on C5 axial, 2.88
5: C1-C2-C5-C6 169°; C2-C5-C6-N7 80°; C5-C6-N7-H17 -5°; C2 on C5 equatorial; C6 on C5 axial, 3.66

C=CC(OC(C)=O)OC(C)=O

1: C1-C2-C3-O4 -132°; C2-C3-O4-C5 165°; C3-O4-C5-C6 179°; C2-C3-O8-C9 -97°; C3-O8-C9-C10 -175°, 0.00
2: C1-C2-C3-O4 121°; C2-C3-O4-C5 91°; C3-O4-C5-C6 172°; C2-C3-O8-C9 -164°; C3-O8-C9-C10 -178°, 0.47
3: C1-C2-C3-O4 -124°; C2-C3-O4-C5 92°; C3-O4-C5-C6 -179°; C2-C3-O8-C9 -92°; C3-O8-C9-C10 179°, 1.73
4: C1-C2-C3-O4 103°; C2-C3-O4-C5 57°; C3-O4-C5-C6 -179°; C2-C3-O8-C9 154°; C3-O8-C9-C10 179°, 2.37
5: C1-C2-C3-O4 -120°; C2-C3-O4-C5 94°; C3-O4-C5-C6 -180°; C2-C3-O8-C9 59°; C3-O8-C9-C10 180°, 2.99

O=C(O)[C@@H](NCF)c1cccs1

1: O1-C2-O3-H13 0°; O1-C2-C4-N5 11°; C2-C4-N5-C6 -162°; C4-N5-C6-F7 61°; C2-C4-C8-C9 99°, 0.00
2: O1-C2-O3-H13 1°; O1-C2-C4-N5 -144°; C2-C4-N5-C6 -170°; C4-N5-C6-F7 61°; C2-C4-C8-C9 103°, 2.08
3: O1-C2-O3-H13 -1°; O1-C2-C4-N5 -34°; C2-C4-N5-C6 -85°; C4-N5-C6-F7 58°; C2-C4-C8-C9 118°, 2.11
4: O1-C2-O3-H13 -2°; O1-C2-C4-N5 135°; C2-C4-N5-C6 -70°; C4-N5-C6-F7 62°; C2-C4-C8-C9 -40°, 2.79
5: O1-C2-O3-H13 -177°; O1-C2-C4-N5 153°; C2-C4-N5-C6 174°; C4-N5-C6-F7 60°; C2-C4-C8-C9 115°; hydrogen bond O3-H···N5 2.05 Å, 3.14